**Conformers, calculated (isolated molecules, atoms numbered as in the SMILES, hydrogens last, from a machine-learned potential, ±0.1 kcal/mol)**

O=C(Nc1ccccc1C(F)(F)F)[C@H]1CC[C@@H]2CC[C@@]23NCN[C@H]13:

conformer: shape, relative energy (kcal/mol)
1: O1-C2-N3-C4 -4°; C2-N3-C4-C5 29°; C8-C9-C10-F11 -124°; O1-C2-C14-C15 18°; hydrogen bond N3-H···N23 2.02 Å, 0.00
2: O1-C2-N3-C4 -4°; C2-N3-C4-C5 35°; C8-C9-C10-F11 -121°; O1-C2-C14-C15 45°; C2 on C14 equatorial; C18 on C17 axial; C19 on C20 axial; N21 on C20 equatorial; N23 on C24 equatorial; hydrogen bond N3-H···N23 1.98 Å, 1.28
3: O1-C2-N3-C4 4°; C2-N3-C4-C5 24°; C8-C9-C10-F11 -115°; O1-C2-C14-C15 -1°; C2 on C14 equatorial; C18 on C17 axial; C19 on C20 axial; N21 on C20 equatorial; N23 on C24 equatorial; hydrogen bond N3-H···N23 2.21 Å, 2.38
4: O1-C2-N3-C4 -1°; C2-N3-C4-C5 -21°; C8-C9-C10-F11 -125°; O1-C2-C14-C15 -49°; C2 on C14 equatorial; C18 on C17 axial; C19 on C20 axial; N21 on C20 equatorial; N23 on C24 equatorial, 4.41
5: O1-C2-N3-C4 -2°; C2-N3-C4-C5 21°; C8-C9-C10-F11 3°; O1-C2-C14-C15 118°, 5.77

O=C(Nc1ccccc1C(F)(F)F)[C@H]1CCN[C@H]2CS[C@H](O)C[C@H]21:

1: O1-C2-N3-C4 -2°; C2-N3-C4-C5 32°; C8-C9-C10-F11 128°; O1-C2-C14-C15 -6°; S20-C21-O22-H40 -169°; C2 on C14 equatorial; C19 on C18 equatorial; C23 on C24 axial; N17 on C18 axial; O22 on C21 axial; C14 on C24 equatorial, 0.00
2: O1-C2-N3-C4 -172°; C2-N3-C4-C5 -62°; C8-C9-C10-F11 -120°; O1-C2-C14-C15 -17°; S20-C21-O22-H40 52°; C2 on C14 equatorial; C19 on C18 equatorial; C23 on C24 axial; N17 on C18 axial; O22 on C21 axial; C14 on C24 equatorial, 1.29
3: O1-C2-N3-C4 15°; C2-N3-C4-C5 118°; C8-C9-C10-F11 40°; O1-C2-C14-C15 -4°; S20-C21-O22-H40 53°; C2 on C14 equatorial; C19 on C18 equatorial; C23 on C24 axial; N17 on C18 axial; O22 on C21 axial; C14 on C24 equatorial, 4.05
4: O1-C2-N3-C4 -3°; C2-N3-C4-C5 11°; C8-C9-C10-F11 112°; O1-C2-C14-C15 129°; S20-C21-O22-H40 165°; hydrogen bond N3-H···N17 1.90 Å, 5.31
5: O1-C2-N3-C4 0°; C2-N3-C4-C5 1°; C8-C9-C10-F11 120°; O1-C2-C14-C15 111°; S20-C21-O22-H40 158°; hydrogen bond N3-H···N17 1.86 Å, 6.36